Calculated bond dissociation enthalpy by substituent (gas phase, 298.15 K, from a machine-learned potential, ±2 kJ/mol)

substituent: molecule; product; bond dissociation enthalpy (kJ/mol)
- methylthio: CSc1ccc2cc(CO)oc2c1; CSc1[c]c2oc(CO)cc2cc1 + [H]; 479.4
- phenyl: OCc1cc2ccc(-c3ccccc3)cc2o1; OCc1cc2ccc(-c3ccccc3)[c]c2o1 + [H]; 480.9
- mercapto: OCc1cc2ccc(S)cc2o1; OCc1cc2ccc(S)[c]c2o1 + [H]; 481.6
- methoxy: COc1ccc2cc(CO)oc2c1; COc1[c]c2oc(CO)cc2cc1 + [H]; 482.0
- chloro: OCc1cc2ccc(Cl)cc2o1; OCc1cc2ccc(Cl)[c]c2o1 + [H]; 488.6

- dimethylamino: CN(C)CC(=O)CCN; CN(C)CC(=O)[CH]CN + [H]; 384.9
- benzyl: NCCC(=O)CCc1ccccc1; NC[CH]C(=O)CCc1ccccc1 + [H]; 386.2
- trifluoromethyl: NCCC(=O)CC(F)(F)F; NC[CH]C(=O)CC(F)(F)F + [H]; 388.2
- formyl: NCCC(=O)CC=O; NC[CH]C(=O)CC=O + [H]; 390.6
- acetoxy: CC(=O)OCC(=O)CCN; CC(=O)OCC(=O)[CH]CN + [H]; 396.6

- H: C=CC(OC(C)=O)S(C)(=O)=O; C=C[CH]S(C)(=O)=O + CC([O])=O; 305.8
- silyl: C=CC(OC(=O)C[SiH3])S(C)(=O)=O; C=C[CH]S(C)(=O)=O + [O]C(=O)C[SiH3]; 306.1
- 2-thienyl: C=CC(OC(=O)Cc1cccs1)S(C)(=O)=O; C=C[CH]S(C)(=O)=O + [O]C(=O)Cc1cccs1; 314.8
- formyl: C=CC(OC(=O)CC=O)S(C)(=O)=O; C=C[CH]S(C)(=O)=O + [O]C(=O)CC=O; 315.2
- carboxy: C=CC(OC(=O)CC(=O)O)S(C)(=O)=O; C=C[CH]S(C)(=O)=O + [O]C(=O)CC(=O)O; 315.4